Computed heats of reaction (isolated molecules, 298.15 K, ±2 to 5 kJ/mol)

reaction: reaction enthalpy (kJ/mol), ΔG (kJ/mol)
OB(O)C1C=CCCC1Cl + chlorine (ClCl) ⇌ OB(O)C1C=CCC(Cl)C1Cl + hydrogen chloride (Cl): -129.3, -125.6
OB(O)C1C=CCCC1Cl + chlorine (ClCl) ⇌ OB(O)C1C=CCCC1(Cl)Cl + hydrogen chloride (Cl): -116.7, -111.8
OB(O)C1C=CCCC1Cl + hydrogen chloride (Cl) ⇌ OB(O)C1CC(Cl)CCC1Cl: -68.7, -21.0
OB(O)C1C=CCCC1Cl ⇌ OB(O)C1=CCCC=C1 + hydrogen chloride (Cl): 48.5, 1.8
OB(O)C1C=CCCC1Cl + hydrogen bromide (Br) ⇌ OB(O)C1C(Cl)CCCC1Br: -77.8, -30.0
OB(O)C1C=CCCC1Cl + water (O) ⇌ OB(O)C1C(O)CCCC1Cl: -44.0, 2.8
OB(O)C1C=CCCC1Cl + hydrogen bromide (Br) ⇌ OB(O)C1CC(Br)CCC1Cl: -76.2, -28.6
OB(O)C1C=CCCC1Cl + water (O) ⇌ OB(O)C1C=CCCC1O + hydrogen chloride (Cl): 11.4, 14.7
CC(=O)CC(=O)NCC(C)C + methylamine (CN) ⇌ CN=C(C)CC(=O)NCC(C)C + water (O): -2.5, -0.4
CC(=O)CC(=O)NCC(C)C + hydroxylamine (NO) ⇌ CC(CC(=O)NCC(C)C)=NO + water (O): -50.0, -41.0
CC(=O)CC(=O)NCC(C)C + hydrogen ([H][H]) ⇌ CC(C)CNC(=O)CC(C)O: -66.2, -27.2
CC(=O)CC(=O)NCC(C)C + methanol (CO) ⇌ COC(C)(O)CC(=O)NCC(C)C: -46.8, 12.2
CC(=O)CC(=O)NCC(C)C + chlorine (ClCl) ⇌ CC(=O)CC(=O)NCC(C)(C)Cl + hydrogen chloride (Cl): -142.0, -137.4
CC(=O)CC(=O)NCC(C)C + hydrogen cyanide (C#N) ⇌ CC(C)CNC(=O)CC(C)(O)C#N: -58.3, -6.9
CC(=O)CC(=O)NCC(C)C + methane (C) ⇌ propane (CCC) + CCNC(=O)CC(C)=O: 20.9, 12.2
CC(=O)CC(=O)NCC(C)C + water (O) ⇌ CC(C)CNC(=O)CC(C)(O)O: -36.2, 16.2
CNC(C)(F)c1cnc(Nc2ncsn2)cn1 + chlorine (ClCl) ⇌ CNC(F)(CCl)c1cnc(Nc2ncsn2)cn1 + hydrogen chloride (Cl): -116.7, -113.4
CNC(C)(F)c1cnc(Nc2ncsn2)cn1 + chlorine (ClCl) ⇌ CNC(C)(F)c1cnc(Nc2ncsn2)c(Cl)n1 + hydrogen chloride (Cl): -114.4, -111.5
CNC(C)(F)c1cnc(Nc2ncsn2)cn1 + chlorine (ClCl) ⇌ CC(F)(NCCl)c1cnc(Nc2ncsn2)cn1 + hydrogen chloride (Cl): -127.9, -123.0
CNC(C)(F)c1cnc(Nc2ncsn2)cn1 + chlorine (ClCl) ⇌ CNC(C)(F)c1ncc(Nc2ncsn2)nc1Cl + hydrogen chloride (Cl): -115.3, -110.7
CNC(C)(F)c1cnc(Nc2ncsn2)cn1 + methane (C) ⇌ CNC(C)F + Cc1cnc(Nc2ncsn2)cn1: 11.2, -2.5
CNC(C)(F)c1cnc(Nc2ncsn2)cn1 + nitric acid (O[N+](=O)[O-]) ⇌ CNC(C)(F)c1cnc(Nc2nsc([N+](=O)[O-])n2)cn1 + water (O): -84.9, -78.7
CNC(C)(F)c1cnc(Nc2ncsn2)cn1 + nitric acid (O[N+](=O)[O-]) ⇌ CNC(C)(F)c1ncc(Nc2ncsn2)nc1[N+](=O)[O-] + water (O): -104.1, -95.7
C=CCC=C=CC + hydrogen ([H][H]) ⇌ C=CCC=CCC: -165.5, -127.8
C=CCC=C=CC + bromine (BrBr) ⇌ CC=C=CCC(Br)CBr: -120.0, -70.4
C=CCC=C=CC + chlorine (ClCl) ⇌ C=CCC=C=CCCl + hydrogen chloride (Cl): -115.1, -112.7
C=CCC=C=CC + water (O) ⇌ C=CCCC(O)=CC: -108.1, -61.5
C=CCC=C=CC + methane (C) ⇌ propene (C=CC) + CC=C=CC: 8.9, 2.7
C=CCC=C=CC + hydrogen bromide (Br) ⇌ CC=C=CCCCBr: -75.0, -28.0
C=CCC=C=CC + 1,3-butadiene (C=CC=C) ⇌ CC=C=CCC1CC=CCC1: -168.0, -105.1
C=CCC=C=CC + water (O) ⇌ C=CCC(O)C=CC: -92.9, -43.8
CC(=O)OCOC(=O)C(O)N(C)C + chlorine (ClCl) ⇌ CC(=O)OCOC(=O)C(O)N(C)CCl + hydrogen chloride (Cl): -136.3, -133.1
CC(=O)OCOC(=O)C(O)N(C)C + methane (C) ⇌ CC(=O)OCOC(C)=O + CN(C)CO: 10.5, -1.8
CC(=O)OCOC(=O)C(O)N(C)C + chlorine (ClCl) ⇌ CC(=O)OCOC(=O)C(O)(Cl)N(C)C + hydrogen chloride (Cl): -138.3, -132.9
CC(=O)OCOC(=O)C(O)N(C)C ⇌ CC(=O)OCOC(=O)C(=O)N(C)C + hydrogen ([H][H]): 22.7, -16.4
CC(=O)OCOC(=O)C(O)N(C)C + water (O) ⇌ acetic acid (CC(=O)O) + CN(C)C(O)C(=O)OCO: -10.5, -15.5
CC(=O)OCOC(=O)C(O)N(C)C + water (O) ⇌ CC(=O)OCO + CN(C)C(O)C(=O)O: -17.8, -21.3
COC(=O)C1CCN(C#N)C(=O)C1 + water (O) ⇌ COC(=O)C1CCN(C(N)=O)C(=O)C1: -150.4, -100.2
COC(=O)C1CCN(C#N)C(=O)C1 + chlorine (ClCl) ⇌ COC(=O)C1CC(=O)N(C#N)C(Cl)C1 + hydrogen chloride (Cl): -123.1, -121.3
COC(=O)C1CCN(C#N)C(=O)C1 + chlorine (ClCl) ⇌ COC(=O)C1CCN(C#N)C(=O)C1Cl + hydrogen chloride (Cl): -105.7, -103.1
COC(=O)C1CCN(C#N)C(=O)C1 + water (O) ⇌ methanol (CO) + N#CN1CCC(C(=O)O)CC1=O: 22.9, 17.5
COC(=O)C1CCN(C#N)C(=O)C1 + methane (C) ⇌ CC1CCN(C#N)C(=O)C1 + methyl formate (COC=O): 30.4, 20.4
CC(C)(C)CC(N)CBr + chlorine (ClCl) ⇌ CC(C)(C)C(Cl)C(N)CBr + hydrogen chloride (Cl): -130.6, -125.6
CC(C)(C)CC(N)CBr + methane (C) ⇌ CCC(C)(C)C + NCCBr: 17.4, 6.3
CC(C)(C)CC(N)CBr + hydrogen chloride (Cl) ⇌ CC(C)(C)CC(N)CCl + hydrogen bromide (Br): 7.5, 7.3
CC(C)(C)CC(N)CBr + ammonia (N) ⇌ CC(C)(C)CC(N)CN + hydrogen bromide (Br): 21.6, 24.4
CC(C)(C)CC(N)CBr ⇌ C=C(N)CC(C)(C)C + hydrogen bromide (Br): 41.2, -3.6
CC(C)(C)CC(N)CBr + methane (C) ⇌ ethane (CC) + CC(C)CC(N)CBr: 14.0, 8.6
CC(C)(C)CC(N)CBr + chlorine (ClCl) ⇌ CC(C)(CCl)CC(N)CBr + hydrogen chloride (Cl): -121.4, -117.8
C#CC1CC1c1ccc(C#N)cc1 + methane (C) ⇌ acetylene (C#C) + CC1CC1c1ccc(C#N)cc1: 23.3, 22.9
C#CC1CC1c1ccc(C#N)cc1 + nitric acid (O[N+](=O)[O-]) ⇌ C#CC1CC1c1ccc(C#N)cc1[N+](=O)[O-] + water (O): -111.3, -103.6
C#CC1CC1c1ccc(C#N)cc1 + nitric acid (O[N+](=O)[O-]) ⇌ C#CC1CC1c1ccc(C#N)c([N+](=O)[O-])c1 + water (O): -100.3, -93.2
C#CC1CC1c1ccc(C#N)cc1 + chlorine (ClCl) ⇌ C#CC1(Cl)CC1c1ccc(C#N)cc1 + hydrogen chloride (Cl): -108.7, -106.2
C#CC1CC1c1ccc(C#N)cc1 + chlorine (ClCl) ⇌ C#CC1CC1(Cl)c1ccc(C#N)cc1 + hydrogen chloride (Cl): -116.3, -113.6
C#CC1CC1c1ccc(C#N)cc1 + chlorine (ClCl) ⇌ C#CC1CC1c1ccc(C#N)cc1Cl + hydrogen chloride (Cl): -121.1, -117.6
C#CC1CC1c1ccc(C#N)cc1 + water (O) ⇌ C#CC1CC1c1ccc(C(N)=O)cc1: -73.0, -26.8
C#CC1CC1c1ccc(C#N)cc1 + hydrogen ([H][H]) ⇌ C#CCC(C)c1ccc(C#N)cc1: -149.0, -116.6
COCNc1cccc(C(F)(F)F)c1 + methane (C) ⇌ COCNc1cccc(C)c1 + fluoroform (FC(F)F): 24.8, 13.5
COCNc1cccc(C(F)(F)F)c1 + chlorine (ClCl) ⇌ COCNc1cccc(C(F)(F)F)c1Cl + hydrogen chloride (Cl): -115.0, -111.1
COCNc1cccc(C(F)(F)F)c1 + nitric acid (O[N+](=O)[O-]) ⇌ COCNc1cc(C(F)(F)F)ccc1[N+](=O)[O-] + water (O): -129.3, -121.9
COCNc1cccc(C(F)(F)F)c1 + chlorine (ClCl) ⇌ COCNc1cc(Cl)cc(C(F)(F)F)c1 + hydrogen chloride (Cl): -120.9, -119.1
COCNc1cccc(C(F)(F)F)c1 + nitric acid (O[N+](=O)[O-]) ⇌ COCNc1cc([N+](=O)[O-])cc(C(F)(F)F)c1 + water (O): -123.3, -117.5
COCNc1cccc(C(F)(F)F)c1 + chlorine (ClCl) ⇌ FC(F)(F)c1cccc(NCOCCl)c1 + hydrogen chloride (Cl): -137.0, -133.1
COCNc1cccc(C(F)(F)F)c1 + chlorine (ClCl) ⇌ COC(Cl)Nc1cccc(C(F)(F)F)c1 + hydrogen chloride (Cl): -139.7, -136.7
CCC(=S)Cc1ccco1 + nitric acid (O[N+](=O)[O-]) ⇌ CCC(=S)Cc1cc([N+](=O)[O-])co1 + water (O): -114.0, -108.8
CCC(=S)Cc1ccco1 + nitric acid (O[N+](=O)[O-]) ⇌ CCC(=S)Cc1occc1[N+](=O)[O-] + water (O): -121.9, -115.5
CCC(=S)Cc1ccco1 + chlorine (ClCl) ⇌ CC(Cl)C(=S)Cc1ccco1 + hydrogen chloride (Cl): -122.7, -119.1
CCC(=S)Cc1ccco1 + chlorine (ClCl) ⇌ CCC(=S)Cc1cc(Cl)co1 + hydrogen chloride (Cl): -108.5, -106.2
CCC(=S)Cc1ccco1 + chlorine (ClCl) ⇌ CCC(=S)C(Cl)c1ccco1 + hydrogen chloride (Cl): -110.8, -108.5
CCC(=S)Cc1ccco1 + chlorine (ClCl) ⇌ CCC(=S)Cc1ccc(Cl)o1 + hydrogen chloride (Cl): -110.3, -108.1
CCC(=S)Cc1ccco1 + methane (C) ⇌ CCC=S + 2-ethylfuran (CCc1ccco1): 29.2, 16.8
CC1(C(=O)OC[N+](=O)[O-])CC1(C#N)S(=O)(=O)COC(F)(F)F + chlorine (ClCl) ⇌ N#CC1(S(=O)(=O)COC(F)(F)F)CC1(CCl)C(=O)OC[N+](=O)[O-] + hydrogen chloride (Cl): -93.5, -90.4
CC1(C(=O)OC[N+](=O)[O-])CC1(C#N)S(=O)(=O)COC(F)(F)F + water (O) ⇌ CC1(C(=O)O)CC1(C#N)S(=O)(=O)COC(F)(F)F + O=[N+]([O-])CO: 7.4, -2.4
CC1(C(=O)OC[N+](=O)[O-])CC1(C#N)S(=O)(=O)COC(F)(F)F + methane (C) ⇌ hydrogen cyanide (C#N) + CC1(C(=O)OC[N+](=O)[O-])CC1(C)S(=O)(=O)COC(F)(F)F: 13.6, 12.2
CC1(C(=O)OC[N+](=O)[O-])CC1(C#N)S(=O)(=O)COC(F)(F)F + chlorine (ClCl) ⇌ CC1(C(=O)OC[N+](=O)[O-])C(Cl)C1(C#N)S(=O)(=O)COC(F)(F)F + hydrogen chloride (Cl): -95.3, -92.9
CC1(C(=O)OC[N+](=O)[O-])CC1(C#N)S(=O)(=O)COC(F)(F)F + 3 hydrogen ([H][H]) ⇌ CC1(C(=O)OCN)CC1(C#N)S(=O)(=O)COC(F)(F)F + 2 water (O): -466.6, -456.7
CC1(C(=O)OC[N+](=O)[O-])CC1(C#N)S(=O)(=O)COC(F)(F)F + water (O) ⇌ CC1(C(=O)OC[N+](=O)[O-])CC1(C(N)=O)S(=O)(=O)COC(F)(F)F: -99.9, -50.4
CC1(C(=O)OC[N+](=O)[O-])CC1(C#N)S(=O)(=O)COC(F)(F)F + hydrogen ([H][H]) ⇌ CC(CC(C#N)S(=O)(=O)COC(F)(F)F)C(=O)OC[N+](=O)[O-]: -142.2, -109.7
CC1(C(=O)OC[N+](=O)[O-])CC1(C#N)S(=O)(=O)COC(F)(F)F + hydrogen ([H][H]) ⇌ CC(C)(C(=O)OC[N+](=O)[O-])C(C#N)S(=O)(=O)COC(F)(F)F: -133.0, -99.4
CS(=O)(=O)c1cc2ccc(CO)cc2o1 + methane (C) ⇌ methanol (CO) + Cc1ccc2cc(S(C)(=O)=O)oc2c1: 18.3, 7.8
CS(=O)(=O)c1cc2ccc(CO)cc2o1 + nitric acid (O[N+](=O)[O-]) ⇌ CS(=O)(=O)c1cc2ccc(CO)c([N+](=O)[O-])c2o1 + water (O): -101.7, -92.3
CS(=O)(=O)c1cc2ccc(CO)cc2o1 + chlorine (ClCl) ⇌ CS(=O)(=O)c1cc2ccc(C(O)Cl)cc2o1 + hydrogen chloride (Cl): -136.4, -132.3
CS(=O)(=O)c1cc2ccc(CO)cc2o1 ⇌ CS(=O)(=O)c1cc2ccc(C=O)cc2o1 + hydrogen ([H][H]): 59.5, 24.8
CS(=O)(=O)c1cc2ccc(CO)cc2o1 + nitric acid (O[N+](=O)[O-]) ⇌ CS(=O)(=O)c1cc2cc([N+](=O)[O-])c(CO)cc2o1 + water (O): -118.0, -108.2
CS(=O)(=O)c1cc2ccc(CO)cc2o1 + chlorine (ClCl) ⇌ CS(=O)(=O)c1cc2ccc(CO)c(Cl)c2o1 + hydrogen chloride (Cl): -113.8, -110.0
CS(=O)(=O)c1cc2ccc(CO)cc2o1 + chlorine (ClCl) ⇌ CS(=O)(=O)c1oc2cc(CO)ccc2c1Cl + hydrogen chloride (Cl): -99.2, -96.8
CS(=O)(=O)c1cc2ccc(CO)cc2o1 + chlorine (ClCl) ⇌ O=S(=O)(CCl)c1cc2ccc(CO)cc2o1 + hydrogen chloride (Cl): -94.9, -91.3